**Conformers, calculated (gas phase, atoms numbered as in the SMILES, hydrogens last, ±0.004 eV)**

C=CCC[C@](C)(O)C#N:

| conformer | shape | ΔE (eV) |
| --- | --- | --- |
| 1 | C1-C2-C3-C4 117°; C2-C3-C4-C5 -64°; C3-C4-C5-C6 -172°; C4-C5-O7-H20 -55° | 0.000 |
| 2 | C1-C2-C3-C4 -118°; C2-C3-C4-C5 -179°; C3-C4-C5-C6 179°; C4-C5-O7-H20 -63° | 0.080 |
| 3 | C1-C2-C3-C4 -124°; C2-C3-C4-C5 52°; C3-C4-C5-C6 160°; C4-C5-O7-H20 -68° | 0.084 |
| 4 | C1-C2-C3-C4 0°; C2-C3-C4-C5 179°; C3-C4-C5-C6 179°; C4-C5-O7-H20 -62° | 0.094 |
| 5 | C1-C2-C3-C4 -117°; C2-C3-C4-C5 176°; C3-C4-C5-C6 59°; C4-C5-O7-H20 -60° | 0.118 |

C=CCC[C@](O)(C#N)C(=C)C:

| conformer | shape | ΔE (eV) |
| --- | --- | --- |
| 1 | C1-C2-C3-C4 0°; C2-C3-C4-C5 179°; C3-C4-C5-O6 -179°; C4-C5-O6-H19 180°; C4-C5-C9-C10 127° | 0.000 |
| 2 | C1-C2-C3-C4 -116°; C2-C3-C4-C5 -176°; C3-C4-C5-O6 60°; C4-C5-O6-H19 178°; C4-C5-C9-C10 -105° | 0.015 |
| 3 | C1-C2-C3-C4 -111°; C2-C3-C4-C5 -66°; C3-C4-C5-O6 -170°; C4-C5-O6-H19 -176°; C4-C5-C9-C10 122° | 0.073 |
| 4 | C1-C2-C3-C4 118°; C2-C3-C4-C5 -177°; C3-C4-C5-O6 -179°; C4-C5-O6-H19 173°; C4-C5-C9-C10 -84° | 0.075 |
| 5 | C1-C2-C3-C4 -134°; C2-C3-C4-C5 65°; C3-C4-C5-O6 -73°; C4-C5-O6-H19 177°; C4-C5-C9-C10 -110° | 0.081 |

C=CCC[C@](O)(C#N)C(=O)O:

| conformer | shape | ΔE (eV) |
| --- | --- | --- |
| 1 | C1-C2-C3-C4 117°; C2-C3-C4-C5 179°; C3-C4-C5-O6 56°; C4-C5-O6-H19 133°; C4-C5-C9-O10 -124°; hydrogen bond O6-H···O10 2.04 Å | 0.000 |
| 2 | C1-C2-C3-C4 -117°; C2-C3-C4-C5 -179°; C3-C4-C5-O6 -62°; C4-C5-O6-H19 137°; C4-C5-C9-O10 -127°; hydrogen bond O6-H···O10 2.06 Å | 0.003 |
| 3 | C1-C2-C3-C4 -127°; C2-C3-C4-C5 63°; C3-C4-C5-O6 -70°; C4-C5-O6-H19 105°; C4-C5-C9-O10 -113°; hydrogen bond O6-H···O10 2.08 Å | 0.051 |
| 4 | C1-C2-C3-C4 -122°; C2-C3-C4-C5 65°; C3-C4-C5-O6 47°; C4-C5-O6-H19 135°; C4-C5-C9-O10 -126°; hydrogen bond O6-H···O10 2.05 Å | 0.054 |
| 5 | C1-C2-C3-C4 121°; C2-C3-C4-C5 84°; C3-C4-C5-O6 -61°; C4-C5-O6-H19 141°; C4-C5-C9-O10 -129°; hydrogen bond O6-H···O10 2.07 Å | 0.070 |

C=CCC[C@](O)(C#N)C(=O)OC:

| conformer | shape | ΔE (eV) |
| --- | --- | --- |
| 1 | C1-C2-C3-C4 120°; C2-C3-C4-C5 -75°; C3-C4-C5-O6 -60°; C4-C5-O6-H20 137°; C4-C5-C9-O10 -128°; hydrogen bond O6-H···O10 2.03 Å | 0.000 |
| 2 | C1-C2-C3-C4 -117°; C2-C3-C4-C5 -179°; C3-C4-C5-O6 -63°; C4-C5-O6-H20 136°; C4-C5-C9-O10 -127°; hydrogen bond O6-H···O10 2.05 Å | 0.027 |
| 3 | C1-C2-C3-C4 -116°; C2-C3-C4-C5 -176°; C3-C4-C5-O6 58°; C4-C5-O6-H20 132°; C4-C5-C9-O10 -124°; hydrogen bond O6-H···O10 2.02 Å | 0.027 |
| 4 | C1-C2-C3-C4 1°; C2-C3-C4-C5 178°; C3-C4-C5-O6 -63°; C4-C5-O6-H20 133°; C4-C5-C9-O10 -125°; hydrogen bond O6-H···O10 2.03 Å | 0.035 |
| 5 | C1-C2-C3-C4 0°; C2-C3-C4-C5 -178°; C3-C4-C5-O6 57°; C4-C5-O6-H20 132°; C4-C5-C9-O10 -125°; hydrogen bond O6-H···O10 2.02 Å | 0.037 |

C=CCC[C@](O)(C#N)C(C)=O:

| conformer | shape | ΔE (eV) |
| --- | --- | --- |
| 1 | C1-C2-C3-C4 -116°; C2-C3-C4-C5 -176°; C3-C4-C5-O6 56°; C4-C5-O6-H19 126°; C4-C5-C9-C10 58°; hydrogen bond O6-H···O11 1.94 Å | 0.000 |
| 2 | C1-C2-C3-C4 -1°; C2-C3-C4-C5 -179°; C3-C4-C5-O6 56°; C4-C5-O6-H19 126°; C4-C5-C9-C10 58°; hydrogen bond O6-H···O11 1.94 Å | 0.012 |

C=CCC[C@](O)(C#N)C1CCC1:

| conformer | shape | ΔE (eV) |
| --- | --- | --- |
| 1 | C1-C2-C3-C4 117°; C2-C3-C4-C5 -64°; C3-C4-C5-O6 69°; C4-C5-O6-H20 -56°; C4-C5-C9-C10 68° | 0.000 |
| 2 | C1-C2-C3-C4 -117°; C2-C3-C4-C5 -177°; C3-C4-C5-O6 60°; C4-C5-O6-H20 -177°; C4-C5-C9-C10 -172° | 0.078 |
| 3 | C1-C2-C3-C4 115°; C2-C3-C4-C5 177°; C3-C4-C5-O6 58°; C4-C5-O6-H20 -176°; C4-C5-C9-C10 -66° | 0.080 |
| 4 | C1-C2-C3-C4 -1°; C2-C3-C4-C5 179°; C3-C4-C5-O6 58°; C4-C5-O6-H20 -177°; C4-C5-C9-C10 -67° | 0.089 |
| 5 | C1-C2-C3-C4 -116°; C2-C3-C4-C5 179°; C3-C4-C5-O6 -61°; C4-C5-O6-H20 177°; C4-C5-C9-C10 171° | 0.094 |